Bonds broken and formed, calculated (gas phase, 298.15 K, bond dissociation enthalpies in kJ/mol, ±2 kJ/mol):

C=C(Br)C1CC1 + chloromethane, CCl → methane, C + C=C(Br)C1CC1Cl; broken H-C in C=C(Br)C1CC1 455.7, C-Cl in chloromethane, CCl 349.7; formed H-C in methane, C 438.0, C-Cl in C=C(Br)C1CC1Cl 382.3; ΔH 805.4 - 820.3 = -14.9 kJ/mol

C=C(C#N)C1CC1 + chloromethane, CCl → methylcyclopropane, CC1CC1 + C=C(Cl)C#N; broken C-C in C=C(C#N)C1CC1 444.3, C-Cl in chloromethane, CCl 349.7; formed C-C in methylcyclopropane, CC1CC1 412.3, C-Cl in C=C(Cl)C#N 359.3; ΔH 794.0 - 771.6 = 22.4 kJ/mol

C=C(C)C(=C)C1CC1 + hydrogen chloride, Cl → chlorocyclopropane, ClC1CC1 + isoprene, C=CC(=C)C; broken C-C in C=C(C)C(=C)C1CC1 424.9, Cl-H in hydrogen chloride, Cl 431.1; formed C-Cl in chlorocyclopropane, ClC1CC1 383.8, C-H in isoprene, C=CC(=C)C 430.7; ΔH 856.0 - 814.5 = 41.5 kJ/mol

C=C(C1CC1)C(C)(C)C + hydrogen bromide, Br → C=C(Br)C(C)(C)C + cyclopropane, C1CC1; broken C-C in C=C(C1CC1)C(C)(C)C 442.3, Br-H in hydrogen bromide, Br 364.7; formed C-Br in C=C(Br)C(C)(C)C 328.9, C-H in cyclopropane, C1CC1 454.7; ΔH 807.0 - 783.6 = 23.4 kJ/mol